Reaction energies, computed (gas phase, 298.15 K, from a machine-learned potential, ±0.04 eV)

reaction	type	ΔH (eV)	ΔG (eV)
CS(=O)c1cccc(OP(=O)(O)O)c1 + nitric acid (O[N+](=O)[O-]) ⇌ CS(=O)c1ccc([N+](=O)[O-])c(OP(=O)(O)O)c1 + water (O)	nitration of the aromatic ring with nitric acid	-1.197	-1.086
N#CCc1cccc(OP(=O)(O)O)c1 + methane (C) ⇌ acetonitrile (CC#N) + Cc1cccc(OP(=O)(O)O)c1	exchange of groups with methane	0.012	-0.081